Molecules in contact (computed, isolated molecules, best geometry found, against the relaxed molecules far apart, ±0.1 kcal/mol):

pair: energy gained on contact (kcal/mol)
- C1CO1 with CC(C)(C)C: 2.5
- CBCP(C)C with CF: 3.2
- CP(C)/C=C/Cl with Cc1ccccc1: 4.7
- CCCN=C=N with COC: 5.1
- CS with c1ccc2[nH]ccc2c1: 5.5
- OCCBr with c1ccncc1: 5.9

24
C1CO1 and CC(C)(C)C, energy gained on contact 2.5 kcal/mol
C 1.5108 -1.5977 -2.3096
C 2.0883 -2.3920 -1.2294
O 2.1291 -0.9647 -1.1879
H 2.0499 -1.4966 -3.2418
H 0.4361 -1.4770 -2.3622
H 1.4328 -2.8486 -0.4991
H 3.0477 -2.8697 -1.3746
C -1.9164 1.4930 1.4220
C -0.7501 0.8045 0.7196
C 0.4934 0.8633 1.6031
C -0.4582 1.5074 -0.6039
C -1.1080 -0.6548 0.4496
H -2.1396 1.0062 2.3728
H -2.8166 1.4604 0.8057
H -1.6840 2.5396 1.6250
H 1.3356 0.3796 1.1069
H 0.3183 0.3608 2.5561
H 0.7692 1.8979 1.8133
H -1.3302 1.4815 -1.2603
H -0.1942 2.5529 -0.4362
H 0.3763 1.0256 -1.1147
H -1.3334 -1.1788 1.3799
H -1.9827 -0.7283 -0.1993
H -0.2742 -1.1641 -0.0348

23
CBCP(C)C and CF, energy gained on contact 3.2 kcal/mol
C 1.5264 1.7739 1.4230
B 0.9083 1.8362 -0.0085
C 0.6952 0.5607 -0.8735
P -1.0103 -0.0691 -0.4763
C -1.0260 -1.5506 -1.5586
C -2.0090 1.0654 -1.5197
H 0.9894 2.3946 2.1414
H 2.5290 2.2143 1.3523
H 1.6389 0.7659 1.8201
H 0.5646 2.9005 -0.4383
H 1.3607 -0.2522 -0.5749
H 0.7511 0.7178 -1.9528
H -0.3409 -2.2945 -1.1554
H -0.7275 -1.3001 -2.5778
H -2.0295 -1.9762 -1.5748
H -3.0436 0.7235 -1.5356
H -1.9910 2.0707 -1.1017
H -1.6312 1.1018 -2.5431
C 0.5339 -2.1320 2.2937
F 1.1975 -2.2131 1.0763
H -0.3338 -1.4901 2.1678
H 0.2322 -3.1342 2.5870
H 1.2157 -1.7133 3.0296